## Bond dissociation enthalpy by substituent, computed (isolated molecules, 298.15 K, ±0.5 kcal/mol)

substituent: molecule; product; bond dissociation enthalpy (kcal/mol)
acetamido: C=CCCCCCNC(C)=O; [CH2]CC=C + [CH2]CCNC(C)=O; 89.0
H: C=CCCCCC; [CH2]CC=C + [CH2]CC; 89.1
fluoro: C=CCCCCCF; [CH2]CC=C + [CH2]CCF; 89.3
chloro: C=CCCCCCCl; [CH2]CC=C + [CH2]CCCl; 89.5
trifluoromethyl: C=CCCCCCC(F)(F)F; [CH2]CC=C + [CH2]CCC(F)(F)F; 89.6

cyano: C#CC(O)C(=O)OCC#N; C#C[CH]C(=O)OCC#N + [OH]; 77.5
benzyl: C#CC(O)C(=O)OCCc1ccccc1; C#C[CH]C(=O)OCCc1ccccc1 + [OH]; 78.9
cyclopropyl: C#CC(O)C(=O)OCC1CC1; C#C[CH]C(=O)OCC1CC1 + [OH]; 79.0
dimethylamino: C#CC(O)C(=O)OCN(C)C; C#C[CH]C(=O)OCN(C)C + [OH]; 79.1
aminomethyl: C#CC(O)C(=O)OCCN; C#C[CH]C(=O)OCCN + [OH]; 79.6

methyl: COC(=O)C(C)NC(=O)c1ccccc1; COC(=O)C(C)NC(=O)c1c[c]ccc1 + [H]; 112.7
vinyl: C=CC(NC(=O)c1ccccc1)C(=O)OC; C=CC(NC(=O)c1c[c]ccc1)C(=O)OC + [H]; 112.8
amino: COC(=O)C(N)NC(=O)c1ccccc1; COC(=O)C(N)NC(=O)c1c[c]ccc1 + [H]; 112.8
hydroxy: COC(=O)C(O)NC(=O)c1ccccc1; COC(=O)C(O)NC(=O)c1c[c]ccc1 + [H]; 112.9
ethynyl: C#CC(NC(=O)c1ccccc1)C(=O)OC; C#CC(NC(=O)c1c[c]ccc1)C(=O)OC + [H]; 112.9